Conformers (calculated, gas phase, atoms numbered as in the SMILES, hydrogens last, ±0.1 kcal/mol)

OCCBCc1ccc(Cl)cc1

conformer  shape                                                                                        ΔE (kcal/mol)
1          H13-O1-C2-C3 -178°; O1-C2-C3-B4 -174°; C2-C3-B4-C5 -152°; C3-B4-C5-C6 93°; B4-C5-C6-C7 -92°  0.00
2          H13-O1-C2-C3 177°; O1-C2-C3-B4 -55°; C2-C3-B4-C5 137°; C3-B4-C5-C6 87°; B4-C5-C6-C7 85°      0.07
3          H13-O1-C2-C3 178°; O1-C2-C3-B4 -56°; C2-C3-B4-C5 135°; C3-B4-C5-C6 162°; B4-C5-C6-C7 61°     0.16
4          H13-O1-C2-C3 178°; O1-C2-C3-B4 -58°; C2-C3-B4-C5 141°; C3-B4-C5-C6 158°; B4-C5-C6-C7 70°     0.23
5          H13-O1-C2-C3 61°; O1-C2-C3-B4 -59°; C2-C3-B4-C5 -159°; C3-B4-C5-C6 94°; B4-C5-C6-C7 82°      0.28

CC(=O)Nc1cnc(C#CN2CCCNC2)nc1

conformer  shape                                ΔE (kcal/mol)
1          C1-C2-N4-C5 -177°; C2-N4-C5-C6 173°  0.00
2          C1-C2-N4-C5 -3°; C2-N4-C5-C6 -126°   2.31
3          C1-C2-N4-C5 179°; C2-N4-C5-C6 176°   2.64
4          C1-C2-N4-C5 178°; C2-N4-C5-C6 7°     2.73
5          C1-C2-N4-C5 -1°; C2-N4-C5-C6 1°      3.79

C#C[C@@H]1C(=O)OC[C@H]1C#N

conformer  shape                    ΔE (kcal/mol)
1          differs in other angles  0.00
2          differs in other angles  0.57